Conformers of CC[C@@H]1C[C@H]2CCN[C@]2(N(C)C)CN1, computed (gas phase, atoms numbered as in the SMILES, hydrogens last, ±0.4 kJ/mol)

conformer,shape,relative energy (kJ/mol)
1,C1-C2-C3-C4 179°; N8-C9-N10-C11 156°; C2 on C3 axial; C6 on C5 equatorial; N8 on C9 equatorial; N10 on C9 axial,0.0
2,C1-C2-C3-C4 -68°; N8-C9-N10-C11 156°; C2 on C3 axial; C6 on C5 equatorial; N8 on C9 equatorial; N10 on C9 axial,2.8
3,C1-C2-C3-C4 -176°; N8-C9-N10-C11 52°; C2 on C3 axial; C6 on C5 equatorial; N8 on C9 equatorial; N10 on C9 axial,3.8
4,C1-C2-C3-C4 -65°; N8-C9-N10-C11 -79°; C2 on C3 axial; C6 on C5 equatorial; N8 on C9 equatorial; N10 on C9 axial,4.2
5,C1-C2-C3-C4 -170°; N8-C9-N10-C11 71°,5.1